Deprotonation enthalpies, computed (gas phase, 298.15 K, ±1.9 kJ/mol)

C=CNC(C=C)C1CO1:

ion formed: atom, deprotonation enthalpy (kJ/mol)
C=C[N-]C(C=C)C1CO1: N, 1525.1

C=CNC(C=C)CC:

C=C[N-]C(C=C)CC: N, 1535.2

C=CNC(C=C)CC(C)=O:

C=CNC(C=C)[CH-]C(C)=O: C, 1480.8
C=CNC(C=C)CC([CH2-])=O: C, 1491.3
C=C[N-]C(C=C)CC(C)=O: N, 1508.4

C=CNC(C=C)CF:

C=C[N-]C(C=C)CF: N, 1515.1

C=CNC(C=C)CN:

C=C[N-]C(C=C)CN: N, 1524.8
C=CNC(C=C)C[NH-]: N, 1600.0

C=CNC(C=C)Cc1ccccc1:

C=C[N-]C(C=C)Cc1ccccc1: N, 1521.0

C=CNC(C=C)OC:

C=C[N-]C(C=C)OC: N, 1521.3